# Bond strengths of C#CCC(=O)C=CCCN, calculated (gas phase, 298.15 K, ±2 kJ/mol)

bond: radicals formed | bond dissociation enthalpy (kJ/mol)
C-H: [C]#CCC(=O)C=CCCN + hydrogen atom, [H] | 559
C-C: [C]#C + [CH2]C(=O)C=CCCN | 496
C-H: C#CCC(=O)[C]=CCCN + hydrogen atom, [H] | 453
C-H: C#CCC(=O)C=[C]CCN + hydrogen atom, [H] | 448
C-C: [CH]=CC(=O)CC#C + [CH2]CN | 431
N-H: C#CCC(=O)C=CCC[NH] + hydrogen atom, [H] | 420
C-C: C#CC[C]=O + [CH]=CCCN | 411
C-H: C#CCC(=O)C=CC[CH]N + hydrogen atom, [H] | 383
C-N: C#CCC(=O)C=CC[CH2] + amino radical, [NH2] | 363
C-H: C#C[CH]C(=O)C=CCCN + hydrogen atom, [H] | 352
C-H: C#CCC(=O)C=C[CH]CN + hydrogen atom, [H] | 349
C-C: C#C[CH2] + NCCC=C[C]=O | 297
C-C: C#CCC(=O)C=C[CH2] + [CH2]N | 274